Computed bonds broken and formed (gas phase, 298.15 K, bond dissociation enthalpies in kJ/mol, from a machine-learned potential, ±2 kJ/mol)

CN(CCO)[N+](=O)[O-] + C → CCO + CN(C)[N+](=O)[O-]
Broken: C-C in CN(CCO)[N+](=O)[O-] 334, C-H in C 438
Formed: C-C in CCO 364, C-H in CN(C)[N+](=O)[O-] 389
ΔH = 772 - 753 = 19 kJ/mol